Conformers of CP(C)CSSCc1ccc([N+](=O)[O-])cc1, computed (gas phase, atoms numbered as in the SMILES, hydrogens last, ±0.004 eV)

conformer	shape	energy above the lowest (eV)
1	C1-P2-C4-S5 56°; P2-C4-S5-S6 180°; C4-S5-S6-C7 92°; S5-S6-C7-C8 -58°; S6-C7-C8-C9 -76°	0.000
2	C1-P2-C4-S5 73°; P2-C4-S5-S6 79°; C4-S5-S6-C7 -88°; S5-S6-C7-C8 -52°; S6-C7-C8-C9 115°	0.015
3	C1-P2-C4-S5 80°; P2-C4-S5-S6 176°; C4-S5-S6-C7 92°; S5-S6-C7-C8 -59°; S6-C7-C8-C9 -74°	0.017